Acidities, computed (isolated molecules, 298.15 K, ±0.5 kcal/mol)

O=C(Nc1cc[nH]c1)n1ccnc1:

ion formed: atom | deprotonation enthalpy (kcal/mol)
- O=C([N-]c1cc[nH]c1)n1ccnc1: N | 335.3
- O=C(Nc1cc[n-]c1)n1ccnc1: N | 341.5

C#Cc1cccc(C=CCC2CC2)c1:

- [C-]#Cc1cccc(C=CCC2CC2)c1: C | 370.5

C#CCC(C)OC(=O)CB(O)O:

- C#CCC(C)OC(=O)[CH-]B(O)O: C | 349.8
- C#CCC(C)OC(=O)CB([O-])O: O | 355.4
- [C-]#CCC(C)OC(=O)CB(O)O: C | 360.6

C=CN1CCC(N)C1N:

- C=CN1CCC(N)C1[NH-]: N | 378.4
- C=CN1CCC([NH-])C1N: N | 381.8

O=CCNC(=O)CC(=O)O:

- O=CCNC(=O)CC(=O)[O-]: O | 326.1
- O=CC[N-]C(=O)CC(=O)O: N | 334.1
- O=CCNC(=O)[CH-]C(=O)O: C | 335.4
- O=C[CH-]NC(=O)CC(=O)O: C | 335.8

CN(C)CN=CCCN:

- CN(C)CN=CCC[NH-]: N | 390.2